Conformers (calculated, gas phase, atoms numbered as in the SMILES, hydrogens last, from a machine-learned potential, ±0.4 kJ/mol):

OCc1conn1:

| conformer | shape | energy above the lowest (kJ/mol) |
| --- | --- | --- |
| 1 | H8-O1-C2-C3 61°; O1-C2-C3-C4 108° | 0.00 |
| 2 | H8-O1-C2-C3 180°; O1-C2-C3-C4 0° | 1.63 |

OCc1n[nH]c2c(/N=C(/F)c3nnns3)ccnc12:

| conformer | shape | energy above the lowest (kJ/mol) |
| --- | --- | --- |
| 1 | H20-O1-C2-C3 -55°; O1-C2-C3-N4 -136°; C6-C7-N8-C9 95°; N8-C9-C11-N12 -178° | 0.00 |
| 2 | H20-O1-C2-C3 -53°; O1-C2-C3-N4 -137°; C6-C7-N8-C9 -92°; N8-C9-C11-N12 174° | 0.43 |
| 3 | H20-O1-C2-C3 11°; O1-C2-C3-N4 -6°; C6-C7-N8-C9 93°; N8-C9-C11-N12 -176°; hydrogen bond O1-H···N4 2.13 Å | 4.80 |
| 4 | H20-O1-C2-C3 50°; O1-C2-C3-N4 139°; C6-C7-N8-C9 -106°; N8-C9-C11-N12 16°; hydrogen bond O1-H···N18 2.26 Å | 5.06 |

OCc1n[nH]c2c(/N=C(\F)c3nnns3)ccnc12:

| conformer | shape | energy above the lowest (kJ/mol) |
| --- | --- | --- |
| 1 | H20-O1-C2-C3 54°; O1-C2-C3-N4 136°; C6-C7-N8-C9 153°; N8-C9-C11-N12 178° | 0.00 |
| 2 | H20-O1-C2-C3 52°; O1-C2-C3-N4 139°; C6-C7-N8-C9 -155°; N8-C9-C11-N12 -180°; hydrogen bond O1-H···N18 2.29 Å | 0.14 |
| 3 | H20-O1-C2-C3 53°; O1-C2-C3-N4 138°; C6-C7-N8-C9 -162°; N8-C9-C11-N12 -2° | 6.36 |
| 4 | H20-O1-C2-C3 -3°; O1-C2-C3-N4 2°; C6-C7-N8-C9 161°; N8-C9-C11-N12 1°; hydrogen bond O1-H···N4 2.11 Å | 10.07 |
| 5 | H20-O1-C2-C3 163°; O1-C2-C3-N4 100°; C6-C7-N8-C9 156°; N8-C9-C11-N12 178° | 12.07 |

OCc1n[nH]nc1S:

| conformer | shape | energy above the lowest (kJ/mol) |
| --- | --- | --- |
| 1 | H9-O1-C2-C3 62°; O1-C2-C3-N4 -122°; N6-C7-S8-H13 155° | 0.00 |
| 2 | H9-O1-C2-C3 -177°; O1-C2-C3-N4 -124°; N6-C7-S8-H13 151° | 4.71 |
| 3 | H9-O1-C2-C3 65°; O1-C2-C3-N4 124°; N6-C7-S8-H13 -75° | 6.16 |
| 4 | H9-O1-C2-C3 -1°; O1-C2-C3-N4 1°; N6-C7-S8-H13 0°; hydrogen bond O1-H···N4 2.14 Å | 7.37 |
| 5 | H9-O1-C2-C3 171°; O1-C2-C3-N4 122°; N6-C7-S8-H13 25° | 8.61 |

OCc1nc(C#C[C@@H]2C[C@@H]3CCCCC[C@H]3CO2)n[nH]1:

| conformer | shape | energy above the lowest (kJ/mol) |
| --- | --- | --- |
| 1 | H21-O1-C2-C3 176°; O1-C2-C3-N4 177°; C7 on C8 equatorial; C11 on C10 equatorial; C15 on C16 equatorial | 0.00 |
| 2 | H21-O1-C2-C3 -180°; O1-C2-C3-N4 180°; C7 on C8 equatorial; C11 on C10 equatorial; C15 on C16 equatorial | 0.86 |
| 3 | H21-O1-C2-C3 -15°; O1-C2-C3-N4 14°; C7 on C8 equatorial; C11 on C10 equatorial; C15 on C16 equatorial; hydrogen bond O1-H···N4 2.14 Å | 2.72 |
| 4 | H21-O1-C2-C3 21°; O1-C2-C3-N4 -21°; C7 on C8 equatorial; C11 on C10 equatorial; C15 on C16 equatorial; hydrogen bond O1-H···N4 2.18 Å | 3.18 |
| 5 | H21-O1-C2-C3 -23°; O1-C2-C3-N4 22°; C7 on C8 equatorial; C11 on C10 equatorial; C15 on C16 equatorial; hydrogen bond O1-H···N4 2.19 Å | 3.19 |

OCc1nc(C#C[C@@H]2C[C@H]3CCCCC[C@@H]3CO2)n[nH]1:

| conformer | shape | energy above the lowest (kJ/mol) |
| --- | --- | --- |
| 1 | H21-O1-C2-C3 177°; O1-C2-C3-N4 178°; C7 on C8 axial; C11 on C10 equatorial; C15 on C16 equatorial | 0.00 |
| 2 | H21-O1-C2-C3 -82°; O1-C2-C3-N4 162°; C7 on C8 axial; C11 on C10 equatorial; C15 on C16 equatorial | 0.96 |
| 3 | H21-O1-C2-C3 -80°; O1-C2-C3-N4 160°; C7 on C8 axial; C11 on C10 equatorial; C15 on C16 equatorial | 1.22 |
| 4 | H21-O1-C2-C3 -11°; O1-C2-C3-N4 10°; C7 on C8 axial; C11 on C10 equatorial; C15 on C16 equatorial; hydrogen bond O1-H···N4 2.13 Å | 3.41 |
| 5 | H21-O1-C2-C3 179°; O1-C2-C3-N4 179° | 11.50 |